**Deprotonation enthalpies of O=C(O)C[SiH2]C[N+](=O)[O-] (calculated, isolated molecules, 298.15 K, ±0.02 eV)**

ion formed: atom; deprotonation enthalpy (eV)
O=C(O)C[SiH2][CH-][N+](=O)[O-]: C; 14.171
O=C(O)[CH-][SiH2]C[N+](=O)[O-]: C; 14.801